Bond dissociation enthalpy by substituent (calculated, gas phase, 298.15 K, from a machine-learned potential, ±2 kJ/mol)

substituent	molecule	product	bond dissociation enthalpy (kJ/mol)
dimethylphosphino	CP(C)C(=O)CC(=O)c1ccccc1	CP(C)[C]=O + [CH2]C(=O)c1ccccc1	298.9
2-oxopropyl	CC(=O)CC(=O)CC(=O)c1ccccc1	CC(=O)C[C]=O + [CH2]C(=O)c1ccccc1	331.0
4-pyridyl	O=C(CC(=O)c1ccncc1)c1ccccc1	[CH2]C(=O)c1ccccc1 + O=[C]c1ccncc1	331.7
dihydroxyboryl	O=C(CC(=O)c1ccccc1)B(O)O	O=[C]B(O)O + [CH2]C(=O)c1ccccc1	311.1
methoxy	COC(=O)CC(=O)c1ccccc1	CO[C]=O + [CH2]C(=O)c1ccccc1	362.0

substituent	molecule	product	bond dissociation enthalpy (kJ/mol)
silyl	C=CCC(N)[SiH3]	C=CC[CH][SiH3] + [NH2]	341.0
cyano	C=CCC(N)C#N	C=CC[CH]C#N + [NH2]	331.3
cyanomethyl	C=CCC(N)CC#N	C=CC[CH]CC#N + [NH2]	370.2
carboxymethyl	C=CCC(N)CC(=O)O	C=CC[CH]CC(=O)O + [NH2]	371.9
benzyl	C=CCC(N)Cc1ccccc1	C=CC[CH]Cc1ccccc1 + [NH2]	368.6

substituent	molecule	product	bond dissociation enthalpy (kJ/mol)
acetoxy	CC(=O)OCCCCCC#N	CC(=O)OCCC[CH]CC#N + [H]	414.3
carbamoyl	N#CCCCCCC(N)=O	N#CC[CH]CCCC(N)=O + [H]	414.8
formyl	N#CCCCCCC=O	N#CC[CH]CCCC=O + [H]	417.3
hydroxy	N#CCCCCCO	N#CC[CH]CCCO + [H]	418.5
methylthio	CSCCCCCC#N	CSCCC[CH]CC#N + [H]	420.0